Conformers, calculated (gas phase, atoms numbered as in the SMILES, hydrogens last, ±0.4 kJ/mol):

Cc1ccc(C(=O)/C=C\[C@@H](O)CO)cc1

| conformer | shape | ΔE (kJ/mol) |
| --- | --- | --- |
| 1 | C4-C5-C6-O7 -13°; C5-C6-C8-C9 153°; C8-C9-C10-O11 76°; C9-C10-O11-H24 -66°; C9-C10-C12-O13 -62°; hydrogen bond O11-H···O7 1.95 Å | 0.0 |
| 2 | C4-C5-C6-O7 166°; C5-C6-C8-C9 156°; C8-C9-C10-O11 75°; C9-C10-O11-H24 -66°; C9-C10-C12-O13 -62°; hydrogen bond O11-H···O7 1.95 Å | 0.1 |
| 3 | C4-C5-C6-O7 -165°; C5-C6-C8-C9 -168°; C8-C9-C10-O11 -50°; C9-C10-O11-H24 53°; C9-C10-C12-O13 178°; hydrogen bond O11-H···O7 1.76 Å; hydrogen bond O13-H···O11 2.23 Å | 7.2 |
| 4 | C4-C5-C6-O7 14°; C5-C6-C8-C9 -156°; C8-C9-C10-O11 152°; C9-C10-O11-H24 161°; C9-C10-C12-O13 -173°; hydrogen bond O11-H···O13 2.22 Å | 7.2 |
| 5 | C4-C5-C6-O7 15°; C5-C6-C8-C9 -155°; C8-C9-C10-O11 151°; C9-C10-O11-H24 166°; C9-C10-C12-O13 -173°; hydrogen bond O11-H···O13 2.18 Å | 11.1 |

C#Cc1cccc(Cl)c1S(N)(=O)=O

| conformer | shape | ΔE (kJ/mol) |
| --- | --- | --- |
| 1 | C7-C9-S10-N11 -61°; C9-S10-N11-H18 63° | 0.0 |
| 2 | C7-C9-S10-N11 59°; C9-S10-N11-H18 125° | 1.8 |
| 3 | C7-C9-S10-N11 125°; C9-S10-N11-H18 99° | 4.6 |

CCc1c(N)cncc1S[C@@H]1C[C@@H](C(=O)OC)C[C@@H]1N

| conformer | shape | ΔE (kJ/mol) |
| --- | --- | --- |
| 1 | C1-C2-C3-C4 -85°; C3-C4-N5-H26 35°; C8-C9-S10-C11 -98°; C9-S10-C11-C12 -166°; C12-C13-C14-O15 25° | 0.0 |
| 2 | C1-C2-C3-C4 85°; C3-C4-N5-H26 -35°; C8-C9-S10-C11 -83°; C9-S10-C11-C12 -164°; C12-C13-C14-O15 86° | 2.4 |
| 3 | C1-C2-C3-C4 84°; C3-C4-N5-H26 -163°; C8-C9-S10-C11 110°; C9-S10-C11-C12 -21°; C12-C13-C14-O15 26° | 9.1 |
| 4 | C1-C2-C3-C4 79°; C3-C4-N5-H26 160°; C8-C9-S10-C11 66°; C9-S10-C11-C12 -168°; C12-C13-C14-O15 90° | 10.8 |
| 5 | C1-C2-C3-C4 84°; C3-C4-N5-H26 29°; C8-C9-S10-C11 65°; C9-S10-C11-C12 -167°; C12-C13-C14-O15 100° | 11.7 |

CCc1c(N)cncc1S[C@@H]1C[C@@H](C(=O)OC)C[C@H]1N

| conformer | shape | ΔE (kJ/mol) |
| --- | --- | --- |
| 1 | C1-C2-C3-C4 87°; C3-C4-N5-H26 -35°; C8-C9-S10-C11 96°; C9-S10-C11-C12 -76°; C12-C13-C14-O15 87° | 0.0 |
| 2 | C1-C2-C3-C4 80°; C3-C4-N5-H26 160°; C8-C9-S10-C11 102°; C9-S10-C11-C12 -79°; C12-C13-C14-O15 20° | 2.4 |
| 3 | C1-C2-C3-C4 79°; C3-C4-N5-H26 30°; C8-C9-S10-C11 103°; C9-S10-C11-C12 -80°; C12-C13-C14-O15 87° | 2.4 |
| 4 | C1-C2-C3-C4 86°; C3-C4-N5-H26 -36°; C8-C9-S10-C11 97°; C9-S10-C11-C12 -74°; C12-C13-C14-O15 30° | 2.8 |
| 5 | C1-C2-C3-C4 86°; C3-C4-N5-H26 -163°; C8-C9-S10-C11 101°; C9-S10-C11-C12 -82°; C12-C13-C14-O15 -137° | 4.6 |

CCc1c(N)cncc1S[C@@H]1C[C@H](C(=O)OC)C[C@@H]1N

| conformer | shape | ΔE (kJ/mol) |
| --- | --- | --- |
| 1 | C1-C2-C3-C4 -85°; C3-C4-N5-H26 36°; C8-C9-S10-C11 -95°; C9-S10-C11-C12 -167°; C12-C13-C14-O15 -33°; hydrogen bond N20-H···O15 2.29 Å | 0.0 |
| 2 | C1-C2-C3-C4 -74°; C3-C4-N5-H26 -160°; C8-C9-S10-C11 67°; C9-S10-C11-C12 -161°; C12-C13-C14-O15 25° | 3.8 |
| 3 | C1-C2-C3-C4 75°; C3-C4-N5-H26 -34°; C8-C9-S10-C11 -112°; C9-S10-C11-C12 179°; C12-C13-C14-O15 26° | 5.6 |
| 4 | C1-C2-C3-C4 84°; C3-C4-N5-H26 -35°; C8-C9-S10-C11 97°; C9-S10-C11-C12 -59°; C12-C13-C14-O15 -139° | 6.5 |
| 5 | C1-C2-C3-C4 -86°; C3-C4-N5-H26 164°; C8-C9-S10-C11 -76°; C9-S10-C11-C12 -52°; C12-C13-C14-O15 26° | 7.0 |

CCc1c(N)cncc1S[C@@H]1C[C@H](C(=O)OC)C[C@H]1N

| conformer | shape | ΔE (kJ/mol) |
| --- | --- | --- |
| 1 | C1-C2-C3-C4 84°; C3-C4-N5-H26 -36°; C8-C9-S10-C11 86°; C9-S10-C11-C12 58°; C12-C13-C14-O15 -110° | 0.0 |
| 2 | C1-C2-C3-C4 86°; C3-C4-N5-H26 -165°; C8-C9-S10-C11 85°; C9-S10-C11-C12 57°; C12-C13-C14-O15 -20° | 1.3 |
| 3 | C1-C2-C3-C4 -87°; C3-C4-N5-H26 165°; C8-C9-S10-C11 -90°; C9-S10-C11-C12 49°; C12-C13-C14-O15 -109° | 2.4 |
| 4 | C1-C2-C3-C4 72°; C3-C4-N5-H26 28°; C8-C9-S10-C11 -115°; C9-S10-C11-C12 -179°; C12-C13-C14-O15 -21° | 5.4 |
| 5 | C1-C2-C3-C4 85°; C3-C4-N5-H26 -165°; C8-C9-S10-C11 96°; C9-S10-C11-C12 -71°; C12-C13-C14-O15 111° | 9.2 |